**Calculated acidities (isolated molecules, 298.15 K, from a machine-learned potential, ±0.5 kcal/mol)**

CCN1CCN(N)CC1:

ion formed	atom	deprotonation enthalpy (kcal/mol)
CCN1CCN([NH-])CC1	N	390.6

CN(C)N1CCNCC1:

ion formed	atom	deprotonation enthalpy (kcal/mol)
CN(C)N1CC[N-]CC1	N	388.3